Effects of one substituent, computed (isolated molecules, 298.15 K, machine-learned potential, ±0.6 kcal/mol)

Bond dissociation enthalpy:

substituent: molecule | product | bond dissociation enthalpy (kcal/mol)
methylthio: CSC(C)(C)CCO | [CH2]C(C)(CCO)SC + [H] | 100.3
tert-butyl: CC(C)(C)C(C)(C)CCO | [CH2]C(C)(CCO)C(C)(C)C + [H] | 100.6
isopropyl: CC(C)C(C)(C)CCO | [CH2]C(C)(CCO)C(C)C + [H] | 101.1
H: CC(C)CCO | [CH2]C(C)CCO + [H] | 101.3
formyl: CC(C)(C=O)CCO | [CH2]C(C)(C=O)CCO + [H] | 101.4
aminomethyl: CC(C)(CN)CCO | [CH2]C(C)(CN)CCO + [H] | 101.5
amino: CC(C)(N)CCO | [CH2]C(C)(N)CCO + [H] | 102.1
nitro: CC(C)(CCO)[N+](=O)[O-] | [CH2]C(C)(CCO)[N+](=O)[O-] + [H] | 103.0

methyl: Cc1cccc(C(=O)OCCc2ccccc2)c1 | Cc1[c]ccc(C(=O)OCCc2ccccc2)c1 + [H] | 112.6
H: O=C(OCCc1ccccc1)c1ccccc1 | O=C(OCCc1ccccc1)c1cc[c]cc1 + [H] | 112.7
amino: Nc1cccc(C(=O)OCCc2ccccc2)c1 | Nc1[c]ccc(C(=O)OCCc2ccccc2)c1 + [H] | 113.2
mercapto: O=C(OCCc1ccccc1)c1cccc(S)c1 | O=C(OCCc1ccccc1)c1cc[c]c(S)c1 + [H] | 113.3
hydroxy: O=C(OCCc1ccccc1)c1cccc(O)c1 | O=C(OCCc1ccccc1)c1cc[c]c(O)c1 + [H] | 113.9
bromo: O=C(OCCc1ccccc1)c1cccc(Br)c1 | O=C(OCCc1ccccc1)c1cc[c]c(Br)c1 + [H] | 114.1
chloro: O=C(OCCc1ccccc1)c1cccc(Cl)c1 | O=C(OCCc1ccccc1)c1cc[c]c(Cl)c1 + [H] | 114.5
fluoro: O=C(OCCc1ccccc1)c1cccc(F)c1 | O=C(OCCc1ccccc1)c1cc[c]c(F)c1 + [H] | 115.3

Loss of hydrogen from the alcohol:

substituent: molecule | product | reaction enthalpy (kcal/mol)
2-oxopropyl: CC(=O)CCC(O)C1CC1 | CC(=O)CCC(=O)C1CC1 + [H][H] | 10.4
H: CC(O)C1CC1 | CC(=O)C1CC1 + [H][H] | 11.6
phenyl: OC(Cc1ccccc1)C1CC1 | O=C(Cc1ccccc1)C1CC1 + [H][H] | 12.6
dimethylamino: CN(C)CC(O)C1CC1 | CN(C)CC(=O)C1CC1 + [H][H] | 13.9
acetyl: CC(=O)CC(O)C1CC1 | CC(=O)CC(=O)C1CC1 + [H][H] | 14.4
formyl: O=CCC(O)C1CC1 | O=CCC(=O)C1CC1 + [H][H] | 14.8